Computed conformers of CCOCOCc1ccncc1 (isolated molecules, atoms numbered as in the SMILES, hydrogens last, from a machine-learned potential, ±0.4 kJ/mol)

conformer: shape | relative energy (kJ/mol)
1: C1-C2-O3-C4 -169°; C2-O3-C4-O5 72°; O3-C4-O5-C6 62°; C4-O5-C6-C7 -89°; O5-C6-C7-C8 133° | 0.0
2: C1-C2-O3-C4 179°; C2-O3-C4-O5 -69°; O3-C4-O5-C6 -66°; C4-O5-C6-C7 -70°; O5-C6-C7-C8 134° | 1.4
3: C1-C2-O3-C4 87°; C2-O3-C4-O5 72°; O3-C4-O5-C6 65°; C4-O5-C6-C7 70°; O5-C6-C7-C8 46° | 5.7
4: C1-C2-O3-C4 82°; C2-O3-C4-O5 69°; O3-C4-O5-C6 63°; C4-O5-C6-C7 171°; O5-C6-C7-C8 166° | 5.8
5: C1-C2-O3-C4 84°; C2-O3-C4-O5 69°; O3-C4-O5-C6 67°; C4-O5-C6-C7 -170°; O5-C6-C7-C8 11° | 6.3